Computed bond dissociation enthalpy by substituent (gas phase, 298.15 K, machine-learned potential, ±3 kJ/mol):

| substituent | molecule | product | bond dissociation enthalpy (kJ/mol) |
| --- | --- | --- | --- |
| trifluoromethyl | COC(=O)COc1cccc(C(F)(F)F)c1 | COC(=O)C[O] + FC(F)(F)c1c[c]ccc1 | 432 |
| isopropyl | COC(=O)COc1cccc(C(C)C)c1 | COC(=O)C[O] + CC(C)c1c[c]ccc1 | 430 |
| methylthio | COC(=O)COc1cccc(SC)c1 | COC(=O)C[O] + CSc1c[c]ccc1 | 430 |
| phenyl | COC(=O)COc1cccc(-c2ccccc2)c1 | COC(=O)C[O] + [c]1cccc(-c2ccccc2)c1 | 430 |
| acetamido | COC(=O)COc1cccc(NC(C)=O)c1 | COC(=O)C[O] + CC(=O)Nc1c[c]ccc1 | 434 |

| substituent | molecule | product | bond dissociation enthalpy (kJ/mol) |
| --- | --- | --- | --- |
| ethynyl | C#Cc1cccc(OCc2ccccc2)c1 | C#Cc1[c]c(OCc2ccccc2)ccc1 + [H] | 475 |
| ethyl | CCc1cccc(OCc2ccccc2)c1 | CCc1[c]c(OCc2ccccc2)ccc1 + [H] | 468 |
| amino | Nc1cccc(OCc2ccccc2)c1 | Nc1[c]c(OCc2ccccc2)ccc1 + [H] | 473 |
| dimethylamino | CN(C)c1cccc(OCc2ccccc2)c1 | CN(C)c1[c]c(OCc2ccccc2)ccc1 + [H] | 463 |
| methylthio | CSc1cccc(OCc2ccccc2)c1 | CSc1[c]c(OCc2ccccc2)ccc1 + [H] | 464 |

| substituent | molecule | product | bond dissociation enthalpy (kJ/mol) |
| --- | --- | --- | --- |
| propargyl | C#CCCOCOCCC#C | C#CC[CH2] + C#CCCOC[O] | 360 |
| dihydroxyboryl | C#CCCOCOCB(O)O | C#CC[CH2] + [O]COCB(O)O | 360 |
| 2-oxopropyl | C#CCCOCOCCC(C)=O | C#CC[CH2] + CC(=O)CCOC[O] | 362 |
| methylsulfonyl | C#CCCOCOCS(C)(=O)=O | C#CC[CH2] + CS(=O)(=O)COC[O] | 355 |
| acetyl | C#CCCOCOCC(C)=O | C#CC[CH2] + CC(=O)COC[O] | 357 |